A relaxed molecule, calculated positions (Å). Atoms in no particular order

H1: at (1.674, -2.152, 1.202)
O2: at (2.681, -0.416, 0.800)
O3: at (3.143, 1.428, -0.381)
C4: at (0.360, 1.529, -1.206)
C5: at (1.497, -1.082, 1.261)
H6: at (1.113, 2.267, -1.483)
C7: at (-0.995, -0.816, 1.023)
N8: at (-0.001, -0.178, -3.156)
C9: at (0.819, 0.824, 0.072)
H10: at (-3.079, -1.067, 0.615)
C11: at (0.174, 0.597, -2.316)
H12: at (-0.589, 2.027, -1.037)
O13: at (-2.356, 0.673, -0.245)
C14: at (0.360, -0.604, 0.363)
H15: at (1.323, -0.802, 2.303)
C16: at (2.339, 0.691, 0.106)
H17: at (-1.011, -1.825, 1.445)
H18: at (0.401, -1.175, -0.570)
H19: at (-1.118, -0.122, 1.858)
H20: at (0.555, 1.465, 0.918)
H21: at (-3.074, 0.737, -0.878)
H22: at (-2.029, -1.301, -0.795)
C23: at (-2.189, -0.697, 0.102)

SMILES: N#CC[C@@H]1C(=O)OC[C@H]1CCO